Reaction thermochemistry, calculated (gas phase, 298.15 K, machine-learned potential, ±4 kJ/mol):

{"reaction": "ON=C(Cc1ccccc1)c1ccc(Cl)cc1 + nitric acid (O[N+](=O)[O-]) → O=[N+]([O-])c1cc(Cl)ccc1C(Cc1ccccc1)=NO + water (O)", "reaction_enthalpy_kj_per_mol": -109, "delta_g_kj_per_mol": -100, "log10_k": 17.6}